**Deprotonation enthalpies of O=P(O)(O)Oc1ccc(C(F)(F)F)o1, computed (isolated molecules, 298.15 K, ±0.6 kcal/mol)**

ion formed,atom,deprotonation enthalpy (kcal/mol)
O=P([O-])(O)Oc1ccc(C(F)(F)F)o1,O,311.8